**Isomers, computed (isolated molecules, 298.15 K)**

C13H11FO (±1 kJ/mol):

{"isomer": "C#C[C@@H]1CC[C@H](c2ccc(F)cc2)C1=O", "relative_enthalpy_kj_per_mol": 0.0}
{"isomer": "C#C[C@@H]1CC[C@@H](c2ccc(F)cc2)C1=O", "relative_enthalpy_kj_per_mol": 1.7}

C4H8B2O6 (±0.9 kJ/mol):

{"isomer": "O=C1OC[C@@H](B(O)O)[C@@H]1B(O)O", "relative_enthalpy_kj_per_mol": 0.0}
{"isomer": "O=C1OC[C@@H](B(O)O)[C@H]1B(O)O", "relative_enthalpy_kj_per_mol": 27.9}

C10H7F5 (±3 kJ/mol):

{"isomer": "FC(F)/C=C/c1cccc(C(F)(F)F)c1", "relative_enthalpy_kj_per_mol": 0.0}
{"isomer": "FC(F)/C=C/c1ccc(C(F)(F)F)cc1", "relative_enthalpy_kj_per_mol": 0.1}

C10H10ClF (±0.9 kJ/mol):

{"isomer": "C/C(=C/CF)c1ccc(Cl)cc1", "relative_enthalpy_kj_per_mol": 0.0}
{"isomer": "C/C(=C\\CF)c1ccc(Cl)cc1", "relative_enthalpy_kj_per_mol": 4.6}